## Bonds broken and formed, computed (isolated molecules, 298.15 K, bond dissociation enthalpies in kJ/mol, ±2 kJ/mol)

CC(=O)OCOC(C)=O + hydrogen sulfide, S -> methanethiol, CS + CC(=O)OCOC=O: ΔH 51.5 kJ/mol
  broken: C-C in CC(=O)OCOC(C)=O 396.1, S-H in hydrogen sulfide, S 380.5
  formed: C-S in methanethiol, CS 311.1, C-H in CC(=O)OCOC=O 414.0

CN=CC=CCF + hydrogen fluoride, F -> fluoromethane, CF + N=CC=CCF: ΔH 45.3 kJ/mol
  broken: C-N in CN=CC=CCF 317.9, F-H in hydrogen fluoride, F 570.3
  formed: C-F in fluoromethane, CF 461.5, N-H in N=CC=CCF 381.4